Computed proton affinities (isolated molecules, 298.15 K, ±2 kJ/mol):

COC(=O)c1cncnc1

ion formed,atom,proton affinity (kJ/mol)
COC(=O)c1cnc[nH+]c1,N,883.2
COC(=[OH+])c1cncnc1,O,797.2
C[OH+]C(=O)c1cncnc1,O,707.0

C#CCSC

ion formed,atom,proton affinity (kJ/mol)
C#CC[SH+]C,S,825.3

CC(C)(C)N1CCC(C(F)(F)F)CC1

ion formed,atom,proton affinity (kJ/mol)
CC(C)(C)[NH+]1CCC(C(F)(F)F)CC1,N,967.1